Bond dissociation enthalpy by substituent, computed (gas phase, 298.15 K, ±0.5 kcal/mol)

{"substituent": "tert-butyl", "molecule": "CC(C)(C)N1CCC(Cl)C1", "product": "CC(C)(C)N1[CH]CC(Cl)C1 + [H]", "bond_dissociation_enthalpy_kcal_per_mol": 89.5}
{"substituent": "vinyl", "molecule": "C=CN1CCC(Cl)C1", "product": "C=CN1[CH]CC(Cl)C1 + [H]", "bond_dissociation_enthalpy_kcal_per_mol": 90.0}
{"substituent": "hydroxymethyl", "molecule": "OCN1CCC(Cl)C1", "product": "OCN1[CH]CC(Cl)C1 + [H]", "bond_dissociation_enthalpy_kcal_per_mol": 90.1}
{"substituent": "phenyl", "molecule": "ClC1CCN(c2ccccc2)C1", "product": "ClC1C[CH]N(c2ccccc2)C1 + [H]", "bond_dissociation_enthalpy_kcal_per_mol": 90.3}
{"substituent": "ethyl", "molecule": "CCN1CCC(Cl)C1", "product": "CCN1[CH]CC(Cl)C1 + [H]", "bond_dissociation_enthalpy_kcal_per_mol": 91.1}
{"substituent": "isopropyl", "molecule": "CC(C)N1CCC(Cl)C1", "product": "CC(C)N1[CH]CC(Cl)C1 + [H]", "bond_dissociation_enthalpy_kcal_per_mol": 91.1}
{"substituent": "H", "molecule": "ClC1CCNC1", "product": "ClC1C[CH]NC1 + [H]", "bond_dissociation_enthalpy_kcal_per_mol": 91.1}
{"substituent": "methyl", "molecule": "CN1CCC(Cl)C1", "product": "CN1[CH]CC(Cl)C1 + [H]", "bond_dissociation_enthalpy_kcal_per_mol": 91.2}
{"substituent": "benzyl", "molecule": "ClC1CCN(Cc2ccccc2)C1", "product": "ClC1C[CH]N(Cc2ccccc2)C1 + [H]", "bond_dissociation_enthalpy_kcal_per_mol": 91.3}
{"substituent": "cyclopropyl", "molecule": "ClC1CCN(C2CC2)C1", "product": "ClC1C[CH]N(C2CC2)C1 + [H]", "bond_dissociation_enthalpy_kcal_per_mol": 91.5}
{"substituent": "carbamoyl", "molecule": "NC(=O)N1CCC(Cl)C1", "product": "NC(=O)N1[CH]CC(Cl)C1 + [H]", "bond_dissociation_enthalpy_kcal_per_mol": 91.8}
{"substituent": "acetyl", "molecule": "CC(=O)N1CCC(Cl)C1", "product": "CC(=O)N1[CH]CC(Cl)C1 + [H]", "bond_dissociation_enthalpy_kcal_per_mol": 92.1}
{"substituent": "mercapto", "molecule": "SN1CCC(Cl)C1", "product": "SN1[CH]CC(Cl)C1 + [H]", "bond_dissociation_enthalpy_kcal_per_mol": 92.2}
{"substituent": "ethynyl", "molecule": "C#CN1CCC(Cl)C1", "product": "C#CN1[CH]CC(Cl)C1 + [H]", "bond_dissociation_enthalpy_kcal_per_mol": 92.3}
{"substituent": "formyl", "molecule": "O=CN1CCC(Cl)C1", "product": "O=CN1[CH]CC(Cl)C1 + [H]", "bond_dissociation_enthalpy_kcal_per_mol": 92.4}
{"substituent": "nitro", "molecule": "O=[N+]([O-])N1CCC(Cl)C1", "product": "O=[N+]([O-])N1[CH]CC(Cl)C1 + [H]", "bond_dissociation_enthalpy_kcal_per_mol": 93.0}
{"substituent": "methoxycarbonyl", "molecule": "COC(=O)N1CCC(Cl)C1", "product": "COC(=O)N1[CH]CC(Cl)C1 + [H]", "bond_dissociation_enthalpy_kcal_per_mol": 93.1}
{"substituent": "acetamido", "molecule": "CC(=O)NN1CCC(Cl)C1", "product": "CC(=O)NN1[CH]CC(Cl)C1 + [H]", "bond_dissociation_enthalpy_kcal_per_mol": 93.3}
{"substituent": "carboxy", "molecule": "O=C(O)N1CCC(Cl)C1", "product": "O=C(O)N1[CH]CC(Cl)C1 + [H]", "bond_dissociation_enthalpy_kcal_per_mol": 93.6}
{"substituent": "cyano", "molecule": "N#CN1CCC(Cl)C1", "product": "N#CN1[CH]CC(Cl)C1 + [H]", "bond_dissociation_enthalpy_kcal_per_mol": 94.1}

{"substituent": "benzyl", "molecule": "O=C(CCc1ccccc1)c1cccc(Br)c1", "product": "O=C(CCc1ccccc1)c1c[c]cc(Br)c1 + [H]", "bond_dissociation_enthalpy_kcal_per_mol": 112.7}
{"substituent": "dimethylamino", "molecule": "CN(C)CC(=O)c1cccc(Br)c1", "product": "CN(C)CC(=O)c1c[c]cc(Br)c1 + [H]", "bond_dissociation_enthalpy_kcal_per_mol": 112.7}
{"substituent": "tert-butyl", "molecule": "CC(C)(C)CC(=O)c1cccc(Br)c1", "product": "CC(C)(C)CC(=O)c1c[c]cc(Br)c1 + [H]", "bond_dissociation_enthalpy_kcal_per_mol": 112.7}
{"substituent": "cyclopropyl", "molecule": "O=C(CC1CC1)c1cccc(Br)c1", "product": "O=C(CC1CC1)c1c[c]cc(Br)c1 + [H]", "bond_dissociation_enthalpy_kcal_per_mol": 112.8}
{"substituent": "isopropyl", "molecule": "CC(C)CC(=O)c1cccc(Br)c1", "product": "CC(C)CC(=O)c1c[c]cc(Br)c1 + [H]", "bond_dissociation_enthalpy_kcal_per_mol": 112.8}
{"substituent": "phenyl", "molecule": "O=C(Cc1ccccc1)c1cccc(Br)c1", "product": "O=C(Cc1ccccc1)c1c[c]cc(Br)c1 + [H]", "bond_dissociation_enthalpy_kcal_per_mol": 112.8}
{"substituent": "methyl", "molecule": "CCC(=O)c1cccc(Br)c1", "product": "CCC(=O)c1c[c]cc(Br)c1 + [H]", "bond_dissociation_enthalpy_kcal_per_mol": 112.8}
{"substituent": "aminomethyl", "molecule": "NCCC(=O)c1cccc(Br)c1", "product": "NCCC(=O)c1c[c]cc(Br)c1 + [H]", "bond_dissociation_enthalpy_kcal_per_mol": 112.8}
{"substituent": "amino", "molecule": "NCC(=O)c1cccc(Br)c1", "product": "NCC(=O)c1c[c]cc(Br)c1 + [H]", "bond_dissociation_enthalpy_kcal_per_mol": 112.8}
{"substituent": "methylthio", "molecule": "CSCC(=O)c1cccc(Br)c1", "product": "CSCC(=O)c1c[c]cc(Br)c1 + [H]", "bond_dissociation_enthalpy_kcal_per_mol": 112.8}
{"substituent": "vinyl", "molecule": "C=CCC(=O)c1cccc(Br)c1", "product": "C=CCC(=O)c1c[c]cc(Br)c1 + [H]", "bond_dissociation_enthalpy_kcal_per_mol": 112.8}
{"substituent": "methoxy", "molecule": "COCC(=O)c1cccc(Br)c1", "product": "COCC(=O)c1c[c]cc(Br)c1 + [H]", "bond_dissociation_enthalpy_kcal_per_mol": 112.8}
{"substituent": "mercapto", "molecule": "O=C(CS)c1cccc(Br)c1", "product": "O=C(CS)c1c[c]cc(Br)c1 + [H]", "bond_dissociation_enthalpy_kcal_per_mol": 112.9}
{"substituent": "ethynyl", "molecule": "C#CCC(=O)c1cccc(Br)c1", "product": "C#CCC(=O)c1c[c]cc(Br)c1 + [H]", "bond_dissociation_enthalpy_kcal_per_mol": 112.9}
{"substituent": "hydroxymethyl", "molecule": "O=C(CCO)c1cccc(Br)c1", "product": "O=C(CCO)c1c[c]cc(Br)c1 + [H]", "bond_dissociation_enthalpy_kcal_per_mol": 112.9}
{"substituent": "methoxycarbonyl", "molecule": "COC(=O)CC(=O)c1cccc(Br)c1", "product": "COC(=O)CC(=O)c1c[c]cc(Br)c1 + [H]", "bond_dissociation_enthalpy_kcal_per_mol": 113.1}
{"substituent": "trifluoromethyl", "molecule": "O=C(CC(F)(F)F)c1cccc(Br)c1", "product": "O=C(CC(F)(F)F)c1c[c]cc(Br)c1 + [H]", "bond_dissociation_enthalpy_kcal_per_mol": 113.1}
{"substituent": "formyl", "molecule": "O=CCC(=O)c1cccc(Br)c1", "product": "O=CCC(=O)c1c[c]cc(Br)c1 + [H]", "bond_dissociation_enthalpy_kcal_per_mol": 113.2}
{"substituent": "nitro", "molecule": "O=C(C[N+](=O)[O-])c1cccc(Br)c1", "product": "O=C(C[N+](=O)[O-])c1c[c]cc(Br)c1 + [H]", "bond_dissociation_enthalpy_kcal_per_mol": 113.3}
{"substituent": "carboxy", "molecule": "O=C(O)CC(=O)c1cccc(Br)c1", "product": "O=C(O)CC(=O)c1c[c]cc(Br)c1 + [H]", "bond_dissociation_enthalpy_kcal_per_mol": 113.3}